# Bond lengths and angles of CSc1cccc(/C=C/Oc2ccccc2)c1, computed (isolated molecules, atoms numbered as in the SMILES, hydrogens last)

| bond | length (Å) |
| --- | --- |
| C1-S2 | 1.795 |
| S2-C3 | 1.759 |
| C3:C4 | 1.401 |
| C4:C5 | 1.384 |
| C5:C6 | 1.392 |
| C6:C7 | 1.394 |
| C7-C8 | 1.464 |
| C8=C9 | 1.334 |
| C9-O10 | 1.367 |
| O10-C11 | 1.373 |
| C11:C12 | 1.391 |
| C12:C13 | 1.387 |
| C13:C14 | 1.393 |
| C14:C15 | 1.388 |
| C15:C16 | 1.393 |
| C7:C17 | 1.403 |
| C17:C3 | 1.390 |
| C16:C11 | 1.390 |
| C1-H18 | 1.087 |
| C1-H19 | 1.088 |
| C1-H20 | 1.088 |
| C4-H21 | 1.082 |
| C5-H22 | 1.081 |
| C6-H23 | 1.082 |
| C8-H24 | 1.083 |
| C9-H25 | 1.083 |
| C12-H26 | 1.080 |
| C13-H27 | 1.081 |
| C14-H28 | 1.080 |
| C15-H29 | 1.081 |
| C16-H30 | 1.080 |
| C17-H31 | 1.079 |

| angle | value (degrees) |
| --- | --- |
| C1-S2-C3 | 102.8 |
| S2-C3-C4 | 116.1 |
| S2-C3-C17 | 124.2 |
| C4-C3-C17 | 119.7 |
| C3-C4-C5 | 119.8 |
| C4-C5-C6 | 120.5 |
| C5-C6-C7 | 120.4 |
| C6-C7-C8 | 118.7 |
| C6-C7-C17 | 118.9 |
| C8-C7-C17 | 122.5 |
| C7-C8-C9 | 125.2 |
| C8-C9-O10 | 120.4 |
| C9-O10-C11 | 117.1 |
| O10-C11-C12 | 116.3 |